Bond dissociation enthalpies (computed, gas phase, 298.15 K, machine-learned potential, ±0.02 eV):

CC(=O)c1c[nH]c(-c2ccccc2)n1:

bond: radicals formed, bond dissociation enthalpy (eV)
C-C: methyl radical ([CH3]) + O=[C]c1c[nH]c(-c2ccccc2)n1, 3.809
C-C: acetyl radical (C[C]=O) + [c]1c[nH]c(-c2ccccc2)n1, 4.580
C-C: CC(=O)c1c[nH][c]n1 + phenyl radical ([c]1ccccc1), 5.418
C-H: [CH2]C(=O)c1c[nH]c(-c2ccccc2)n1 + hydrogen atom ([H]), 4.156
C-H: CC(=O)c1[c][nH]c(-c2ccccc2)n1 + hydrogen atom ([H]), 5.272
N-H: CC(=O)C1=C[N]C(c2ccccc2)=N1 + hydrogen atom ([H]), 3.905
C-H: CC(=O)c1c[nH]c(-c2[c]cccc2)n1 + hydrogen atom ([H]), 4.827
C-H: CC(=O)c1c[nH]c(-c2c[c]ccc2)n1 + hydrogen atom ([H]), 4.893
C-H: CC(=O)c1c[nH]c(-c2cc[c]cc2)n1 + hydrogen atom ([H]), 4.905

CCC(C)(C)CBr:

C-C: methyl radical ([CH3]) + [CH2]C(C)(C)CBr, 3.874
C-C: ethyl radical ([CH2]C) + C[C](C)CBr, 3.530
C-C: CC[C](C)CBr + methyl radical ([CH3]), 3.585
C-C: CC[C](C)C + [CH2]Br, 3.809
C-Br: [CH2]C(C)(C)CC + bromine atom ([Br]), 3.161
C-H: [CH2]CC(C)(C)CBr + hydrogen atom ([H]), 4.370
C-H: C[CH]C(C)(C)CBr + hydrogen atom ([H]), 4.296
C-H: [CH2]C(C)(CC)CBr + hydrogen atom ([H]), 4.421
C-H: CCC(C)(C)[CH]Br + hydrogen atom ([H]), 4.293

O=C1OC(O)CC1C1CC1:

C-O: O=C1O[CH]CC1C1CC1 + hydroxyl radical ([OH]), 4.380
C-C: O=C1[CH]CC(O)O1 + [CH]1CC1, 4.065
C-H: O=C1O[C](O)CC1C1CC1 + hydrogen atom ([H]), 4.237
O-H: [O]C1CC(C2CC2)C(=O)O1 + hydrogen atom ([H]), 4.650
C-H: O=C1OC(O)[CH]C1C1CC1 + hydrogen atom ([H]), 4.408
C-H: O=C1OC(O)C[C]1C1CC1 + hydrogen atom ([H]), 3.819
C-H: O=C1OC(O)CC1[C]1CC1 + hydrogen atom ([H]), 4.587
C-H: O=C1OC(O)CC1C1[CH]C1 + hydrogen atom ([H]), 4.727